Enthalpies of isomers of C5H10O4S (computed, gas phase, 298.15 K, machine-learned potential, ±0.02 eV)

| isomer | ΔH relative to the lowest isomer listed (eV) |
| --- | --- |
| CC(=O)O[C@H](C)S(C)(=O)=O | 0.000 |
| CC(=O)C(O)(O)C[S@](C)=O | 0.575 |
| C[S@](=O)[C@@H](O)[C@H](O)CC=O | 1.070 |
| COCC(=O)CS(C)(=O)=O | 1.110 |
| CSC[C@H](O)CC(=O)OO | 2.236 |